## Bond strengths (computed, isolated molecules, 298.15 K, machine-learned potential, ±2 kJ/mol)

### C#CCC1=NNCC1

{"bond": "C-H", "radicals_formed": "[C]#CCC1=NNCC1 + hydrogen atom ([H])", "bond_dissociation_enthalpy_kj_per_mol": 557.8}
{"bond": "C-C", "radicals_formed": "[C]#C + [CH2]C1=NNCC1", "bond_dissociation_enthalpy_kj_per_mol": 450.8}
{"bond": "C-C", "radicals_formed": "C#C[CH2] + [C]1=NNCC1", "bond_dissociation_enthalpy_kj_per_mol": 388.8}
{"bond": "C-H", "radicals_formed": "C#CCC1=NN[CH]C1 + hydrogen atom ([H])", "bond_dissociation_enthalpy_kj_per_mol": 377.3}
{"bond": "N-H", "radicals_formed": "C#CCC1=N[N]CC1 + hydrogen atom ([H])", "bond_dissociation_enthalpy_kj_per_mol": 362.5}
{"bond": "C-H", "radicals_formed": "C#CCC1=NNC[CH]1 + hydrogen atom ([H])", "bond_dissociation_enthalpy_kj_per_mol": 342.3}
{"bond": "C-H", "radicals_formed": "C#C[CH]C1=NNCC1 + hydrogen atom ([H])", "bond_dissociation_enthalpy_kj_per_mol": 318.4}

### C=CCC1=NNCC1

{"bond": "C-H", "radicals_formed": "[CH]=CCC1=NNCC1 + hydrogen atom ([H])", "bond_dissociation_enthalpy_kj_per_mol": 465.5}
{"bond": "C-H", "radicals_formed": "C=[C]CC1=NNCC1 + hydrogen atom ([H])", "bond_dissociation_enthalpy_kj_per_mol": 454.2}
{"bond": "C-C", "radicals_formed": "allyl radical ([CH2]C=C) + [C]1=NNCC1", "bond_dissociation_enthalpy_kj_per_mol": 376.9}
{"bond": "C-H", "radicals_formed": "C=CCC1=NN[CH]C1 + hydrogen atom ([H])", "bond_dissociation_enthalpy_kj_per_mol": 376.5}
{"bond": "N-H", "radicals_formed": "C=CCC1=N[N]CC1 + hydrogen atom ([H])", "bond_dissociation_enthalpy_kj_per_mol": 360.4}
{"bond": "C-C", "radicals_formed": "vinyl radical ([CH]=C) + [CH2]C1=NNCC1", "bond_dissociation_enthalpy_kj_per_mol": 351.1}
{"bond": "C-H", "radicals_formed": "C=CCC1=NNC[CH]1 + hydrogen atom ([H])", "bond_dissociation_enthalpy_kj_per_mol": 343.9}
{"bond": "C-H", "radicals_formed": "C=C[CH]C1=NNCC1 + hydrogen atom ([H])", "bond_dissociation_enthalpy_kj_per_mol": 313.0}

### CC#CC1=NNCC1

{"bond": "C-C", "radicals_formed": "[C]#CC + [C]1=NNCC1", "bond_dissociation_enthalpy_kj_per_mol": 582.7}
{"bond": "C-C", "radicals_formed": "methyl radical ([CH3]) + [C]#CC1=NNCC1", "bond_dissociation_enthalpy_kj_per_mol": 491.3}
{"bond": "C-H", "radicals_formed": "CC#CC1=NN[CH]C1 + hydrogen atom ([H])", "bond_dissociation_enthalpy_kj_per_mol": 373.1}
{"bond": "C-H", "radicals_formed": "[CH2]C#CC1=NNCC1 + hydrogen atom ([H])", "bond_dissociation_enthalpy_kj_per_mol": 363.5}
{"bond": "N-H", "radicals_formed": "CC#CC1=N[N]CC1 + hydrogen atom ([H])", "bond_dissociation_enthalpy_kj_per_mol": 348.5}
{"bond": "C-H", "radicals_formed": "CC#CC1=NNC[CH]1 + hydrogen atom ([H])", "bond_dissociation_enthalpy_kj_per_mol": 345.6}

### CC(=O)CC1=NNCC1

{"bond": "C-C", "radicals_formed": "[CH2]C(C)=O + [C]1=NNCC1", "bond_dissociation_enthalpy_kj_per_mol": 414.2}
{"bond": "C-H", "radicals_formed": "[CH2]C(=O)CC1=NNCC1 + hydrogen atom ([H])", "bond_dissociation_enthalpy_kj_per_mol": 401.7}
{"bond": "C-H", "radicals_formed": "CC(=O)CC1=NN[CH]C1 + hydrogen atom ([H])", "bond_dissociation_enthalpy_kj_per_mol": 376.5}
{"bond": "N-H", "radicals_formed": "CC(=O)CC1=N[N]CC1 + hydrogen atom ([H])", "bond_dissociation_enthalpy_kj_per_mol": 360.1}
{"bond": "C-C", "radicals_formed": "methyl radical ([CH3]) + O=[C]CC1=NNCC1", "bond_dissociation_enthalpy_kj_per_mol": 354.6}
{"bond": "C-H", "radicals_formed": "CC(=O)CC1=NNC[CH]1 + hydrogen atom ([H])", "bond_dissociation_enthalpy_kj_per_mol": 343.3}
{"bond": "C-H", "radicals_formed": "CC(=O)[CH]C1=NNCC1 + hydrogen atom ([H])", "bond_dissociation_enthalpy_kj_per_mol": 324.2}
{"bond": "C-C", "radicals_formed": "acetyl radical (C[C]=O) + [CH2]C1=NNCC1", "bond_dissociation_enthalpy_kj_per_mol": 280.1}

### CC(=O)NC1=NNCC1

{"bond": "C-N", "radicals_formed": "CC([NH])=O + [C]1=NNCC1", "bond_dissociation_enthalpy_kj_per_mol": 472.8}
{"bond": "C-H", "radicals_formed": "[CH2]C(=O)NC1=NNCC1 + hydrogen atom ([H])", "bond_dissociation_enthalpy_kj_per_mol": 409.7}
{"bond": "C-H", "radicals_formed": "CC(=O)NC1=NN[CH]C1 + hydrogen atom ([H])", "bond_dissociation_enthalpy_kj_per_mol": 377.0}
{"bond": "C-C", "radicals_formed": "methyl radical ([CH3]) + O=[C]NC1=NNCC1", "bond_dissociation_enthalpy_kj_per_mol": 370.3}
{"bond": "N-H", "radicals_formed": "CC(=O)[N]C1=NNCC1 + hydrogen atom ([H])", "bond_dissociation_enthalpy_kj_per_mol": 364.7}
{"bond": "N-H", "radicals_formed": "CC(=O)NC1=N[N]CC1 + hydrogen atom ([H])", "bond_dissociation_enthalpy_kj_per_mol": 345.2}
{"bond": "C-H", "radicals_formed": "CC(=O)NC1=NNC[CH]1 + hydrogen atom ([H])", "bond_dissociation_enthalpy_kj_per_mol": 342.4}
{"bond": "C-N", "radicals_formed": "acetyl radical (C[C]=O) + [NH]C1=NNCC1", "bond_dissociation_enthalpy_kj_per_mol": 307.3}

### CC(=O)OC1=NNCC1

{"bond": "C-O", "radicals_formed": "CC([O])=O + [C]1=NNCC1", "bond_dissociation_enthalpy_kj_per_mol": 423.4}
{"bond": "C-H", "radicals_formed": "[CH2]C(=O)OC1=NNCC1 + hydrogen atom ([H])", "bond_dissociation_enthalpy_kj_per_mol": 412.0}
{"bond": "C-C", "radicals_formed": "methyl radical ([CH3]) + O=[C]OC1=NNCC1", "bond_dissociation_enthalpy_kj_per_mol": 395.1}
{"bond": "C-H", "radicals_formed": "CC(=O)OC1=NN[CH]C1 + hydrogen atom ([H])", "bond_dissociation_enthalpy_kj_per_mol": 380.1}
{"bond": "N-H", "radicals_formed": "CC(=O)OC1=N[N]CC1 + hydrogen atom ([H])", "bond_dissociation_enthalpy_kj_per_mol": 359.8}
{"bond": "C-H", "radicals_formed": "CC(=O)OC1=NNC[CH]1 + hydrogen atom ([H])", "bond_dissociation_enthalpy_kj_per_mol": 346.9}
{"bond": "C-O", "radicals_formed": "acetyl radical (C[C]=O) + [O]C1=NNCC1", "bond_dissociation_enthalpy_kj_per_mol": 247.5}